**Geometry, calculated (gas phase, Å, at the energy minimum)**

CC(=O)COC(=O)c1cccc(O)c1, C10H10O4:

Rotational constants (GHz): 1.834, 0.320, 0.298

24
CC(=O)COC(=O)c1cccc(O)c1 C10H10O4
H -0.7422 4.0359 2.2274
C -0.8862 1.9140 2.4311
O -1.1208 2.0350 3.7663
H -0.9799 -0.2404 2.3330
C -0.4523 3.0260 0.3439
O 1.0829 -3.8440 -2.4368
O -0.7275 -1.7473 0.3834
H -0.3075 3.9405 -0.2129
H -0.2075 1.7488 -1.3734
C -0.8330 0.6850 1.7912
C -0.5873 0.6332 0.4196
C -0.5414 -0.7113 -0.2069
H 1.8742 -1.9713 -0.1591
C 1.0327 -2.7346 -1.9600
H -1.2386 1.1612 4.1458
C -0.2355 -1.9231 -2.1842
O -0.2535 -0.6585 -1.5209
H -1.0859 -2.5291 -1.8820
H -0.3065 -1.6944 -3.2447
C 2.1677 -2.1134 -1.1992
H 3.0296 -2.7703 -1.2489
C -0.6960 3.0898 1.7081
C -0.3946 1.8009 -0.3126
H 2.4092 -1.1328 -1.6082

C#Cc1cc(CN)on1, C6H6N2O:

Rotational constants (GHz): 5.927, 0.865, 0.797

15
C#Cc1cc(CN)on1 C6H6N2O
C -0.0346 -0.1149 -0.6938
H -1.8020 0.2155 4.8413
H -0.1660 -0.5226 -2.7657
H 1.5304 1.1225 -2.5404
N 1.7624 0.1490 -2.3942
H 0.1151 -1.6352 0.8762
C -1.2030 0.3343 2.6585
N -1.0304 1.4442 0.5613
C -0.1786 -0.6592 0.5383
C 0.5768 -0.5867 -1.9711
C -0.8145 0.3697 1.2896
H 2.4658 0.1234 -1.6677
C -1.5169 0.2630 3.8198
H 0.8340 -1.6378 -1.8543
O -0.5384 1.1347 -0.6979

Fc1cnc(C2CC2)cn1, C7H7FN2:

Rotational constants (GHz): 4.330, 0.781, 0.698

17
Fc1cnc(C2CC2)cn1 C7H7FN2
F 2.4830 -3.2996 0.3340
N 2.5001 -1.0606 0.1171
H -1.9968 0.5939 1.1736
H -1.9228 2.4180 1.0223
C 1.7836 0.0629 0.0042
C -1.6879 1.4538 0.5994
H -1.9065 2.1736 -1.4905
H -1.9794 0.3544 -1.2889
C 1.8044 -2.1594 0.2197
C -0.3732 1.3214 -0.1289
C -1.6779 1.3095 -0.8867
H -0.1139 -3.1428 0.3025
C 0.3912 0.0649 -0.0031
H 0.2323 2.2124 -0.2115
H 2.3393 0.9869 -0.0834
N -0.2896 -1.0856 0.1043
C 0.4142 -2.2038 0.2160

CS/C=C\C=N/c1ccc(C(F)(F)F)cc1, C11H10F3NS:

Rotational constants (GHz): 1.343, 0.151, 0.145

26
CS/C=C\C=N/c1ccc(C(F)(F)F)cc1 C11H10F3NS
H -2.9494 -0.8315 -1.6109
F 5.0407 2.4235 0.0333
C 0.8904 0.0629 1.2249
H -0.7664 -0.4147 -0.7087
C -1.2627 -0.7953 1.3862
H -4.9015 -2.8021 -1.3009
C 2.0662 -0.6628 1.0265
C 4.1973 1.8375 -0.8314
H 2.1330 -1.6701 1.4111
F 3.8176 2.7848 -1.6976
H -5.3959 -1.1358 -1.7128
C -1.5678 -0.6742 -0.0307
H -2.0457 -1.2040 2.0212
H -0.1018 1.9405 0.9338
C -2.7944 -0.8955 -0.5404
F 4.9152 0.9378 -1.5152
C 3.0296 1.2103 -0.1366
C -5.2900 -1.8648 -0.9133
S -4.2280 -1.2194 0.3912
H -6.2630 -2.0390 -0.4616
C 1.8719 1.9481 0.0829
N -0.1552 -0.5158 1.9664
H 4.0291 -0.6637 0.1685
H 1.8015 2.9628 -0.2812
C 3.1264 -0.0948 0.3372
C 0.8031 1.3756 0.7582